## Computed reaction energies (gas phase, 298.15 K, ±0.7 kcal/mol)

| reaction | heat of reaction (kcal/mol) |
| --- | --- |
| N#Cc1cc2ccc(C(=O)O)cc2o1 + C ⇌ Cc1ccc2cc(C#N)oc2c1 + O=CO | 9.2 |
| N#Cc1cc2ccc(C(=O)O)cc2o1 + ClCl ⇌ N#Cc1oc2cc(C(=O)O)ccc2c1Cl + Cl | -25.2 |
| N#Cc1cc2ccc(C(=O)O)cc2o1 + O[N+](=O)[O-] ⇌ N#Cc1oc2cc(C(=O)O)ccc2c1[N+](=O)[O-] + O | -21.6 |
| N#Cc1cc2ccc(C(=O)O)cc2o1 + CO ⇌ COC(=O)c1ccc2cc(C#N)oc2c1 + O | -5.2 |
| COCC(N)CCC#N + C ⇌ CC#N + CCC(N)COC | 3.2 |
| COCC(N)CCC#N + ClCl ⇌ COCC(N)C(Cl)CC#N + Cl | -28.4 |
| COCC(N)CCC#N + C ⇌ CCC#N + COCC(C)N | 3.5 |
| COCC(N)CCC#N + ClCl ⇌ COCC(N)(Cl)CCC#N + Cl | -33.5 |
| CC(=O)CC1CCC1=O + NO ⇌ CC(=O)CC1CCC1=NO + O | -7.7 |
| CC(=O)CC1CCC1=O + [H][H] ⇌ CC(O)CC1CCC1=O | -14.9 |
| CC(=O)CC1CCC1=O + CO ⇌ COC1(O)CCC1CC(C)=O | -12.5 |
| CC(=O)CC1CCC1=O + ClCl ⇌ CC(=O)CC1CC(Cl)C1=O + Cl | -27.7 |
| Cc1ccc(CC(=O)S)cc1 + ClCl ⇌ Cc1ccc(CC(=O)S)cc1Cl + Cl | -30.1 |
| Cc1ccc(CC(=O)S)cc1 + O[N+](=O)[O-] ⇌ Cc1ccc(CC(=O)S)cc1[N+](=O)[O-] + O | -28.4 |
| Cc1ccc(CC(=O)S)cc1 + ClCl ⇌ Cc1ccc(CC(=O)S)c(Cl)c1 + Cl | -30.4 |
| Cc1ccc(CC(=O)S)cc1 + ClCl ⇌ Cc1ccc(C(Cl)C(=O)S)cc1 + Cl | -25.4 |
| CN(C)c1csc(Br)n1 + ClCl ⇌ CN(CCl)c1csc(Br)n1 + Cl | -33.1 |
| CN(C)c1csc(Br)n1 + O[N+](=O)[O-] ⇌ CN(C)c1nc(Br)sc1[N+](=O)[O-] + O | -23.6 |
| CN(C)c1csc(Br)n1 + ClCl ⇌ CN(C)c1nc(Br)sc1Cl + Cl | -21.6 |
| CN(C)c1csc(Br)n1 + Cl ⇌ CN(C)c1csc(Cl)n1 + Br | 1.2 |
| C#Cc1cncc(O)c1 + ClCl ⇌ C#Cc1cncc(O)c1Cl + Cl | -29.4 |
| C#Cc1cncc(O)c1 + O[N+](=O)[O-] ⇌ C#Cc1cncc(O)c1[N+](=O)[O-] + O | -26.0 |
| C#Cc1cncc(O)c1 + ClCl ⇌ C#Cc1cnc(Cl)c(O)c1 + Cl | -32.6 |
| C#Cc1cncc(O)c1 + O[N+](=O)[O-] ⇌ C#Cc1cnc([N+](=O)[O-])c(O)c1 + O | -32.2 |
| CC(=O)NC(=O)CCc1ccccc1 + O[N+](=O)[O-] ⇌ CC(=O)NC(=O)CCc1ccccc1[N+](=O)[O-] + O | -28.9 |
| CC(=O)NC(=O)CCc1ccccc1 + O[N+](=O)[O-] ⇌ CC(=O)NC(=O)CCc1cccc([N+](=O)[O-])c1 + O | -30.3 |
| CC(=O)NC(=O)CCc1ccccc1 + ClCl ⇌ CC(=O)NC(=O)CC(Cl)c1ccccc1 + Cl | -28.8 |
| CC(=O)NC(=O)CCc1ccccc1 + ClCl ⇌ O=C(CCl)NC(=O)CCc1ccccc1 + Cl | -24.4 |
| CN(C)COC(=O)c1cccc(N(C)C)c1 + ClCl ⇌ CN(C)COC(=O)c1cccc(N(C)C)c1Cl + Cl | -21.8 |
| CN(C)COC(=O)c1cccc(N(C)C)c1 + O ⇌ CN(C)CO + CN(C)c1cccc(C(=O)O)c1 | 4.6 |
| CN(C)COC(=O)c1cccc(N(C)C)c1 + ClCl ⇌ CN(CCl)COC(=O)c1cccc(N(C)C)c1 + Cl | -31.9 |
| CN(C)COC(=O)c1cccc(N(C)C)c1 + ClCl ⇌ CN(C)COC(=O)c1cc(Cl)cc(N(C)C)c1 + Cl | -29.5 |
| O=C1C(S)CCC1Cl + ClCl ⇌ O=C1C(S)CCC1(Cl)Cl + Cl | -26.2 |
| O=C1C(S)CCC1Cl + ClCl ⇌ O=C1C(Cl)CC(Cl)C1S + Cl | -28.4 |
| O=C1C(S)CCC1Cl + O ⇌ OC1(O)C(S)CCC1Cl | -9.1 |
| O=C1C(S)CCC1Cl + C#N ⇌ N#CC1(O)C(S)CCC1Cl | -11.9 |
| C#CCCC(O)Oc1ccccc1 ⇌ C#CCCC(=O)Oc1ccccc1 + [H][H] | 6.6 |
| C#CCCC(O)Oc1ccccc1 + ClCl ⇌ C#CCCC(O)Oc1ccccc1Cl + Cl | -27.4 |
| C#CCCC(O)Oc1ccccc1 + ClCl ⇌ C#CCCC(O)Oc1ccc(Cl)cc1 + Cl | -28.8 |
| C#CCCC(O)Oc1ccccc1 + ClCl ⇌ C#CC(Cl)CC(O)Oc1ccccc1 + Cl | -26.0 |
| CCc1cnc(SC)cn1 + ClCl ⇌ CSc1cnc(CCCl)cn1 + Cl | -28.9 |
| CCc1cnc(SC)cn1 + C ⇌ CC + CSc1cnc(C)cn1 | 2.7 |
| CCc1cnc(SC)cn1 + O[N+](=O)[O-] ⇌ CCc1ncc(SC)nc1[N+](=O)[O-] + O | -26.3 |
| CCc1cnc(SC)cn1 + O[N+](=O)[O-] ⇌ CCc1cnc(SC)c([N+](=O)[O-])n1 + O | -25.5 |
| CC(C)c1nc(F)cs1 + ClCl ⇌ CC(C)(Cl)c1nc(F)cs1 + Cl | -31.1 |
| CC(C)c1nc(F)cs1 + ClCl ⇌ CC(CCl)c1nc(F)cs1 + Cl | -28.2 |
| CC(C)c1nc(F)cs1 + ClCl ⇌ CC(C)c1nc(F)c(Cl)s1 + Cl | -22.7 |
| CC(C)c1nc(F)cs1 + O[N+](=O)[O-] ⇌ CC(C)c1nc(F)c([N+](=O)[O-])s1 + O | -21.5 |